# Geometry, calculated (gas phase, Å, at the energy minimum)

15
C4H6N2O3
H 1.82 -2.01 -2.14
O -1.20 0.71 3.06
O -2.43 2.06 1.89
H 0.02 1.69 0.72
N 1.55 -1.06 -2.32
H -0.38 -1.01 1.72
C 0.52 -1.03 -0.16
H 0.87 -2.04 -0.03
H 1.80 -0.63 -3.20
N -1.53 1.24 2.01
C 0.84 -0.32 -1.43
O 0.51 0.83 -1.65
C -0.19 -0.45 0.82
C -0.76 0.93 0.77
H -1.43 1.10 -0.06
SMILES: NC(=O)/C=C\C[N+](=O)[O-]

27
C11H13O2P
O 1.47 0.28 1.25
C 0.82 -0.92 1.21
H -0.71 -4.47 1.03
H 1.18 -0.12 -1.69
H 1.43 2.24 1.56
H -2.02 -2.59 1.96
C -0.47 -1.14 1.67
H 2.57 -1.79 0.35
H -0.50 3.23 -3.21
H 0.92 0.72 -3.22
C -1.50 1.61 0.29
C 1.02 -3.26 0.64
C 0.53 0.58 -2.21
C -1.02 -2.43 1.60
C -0.19 1.76 0.27
H -1.73 2.44 -2.21
C -0.28 -3.48 1.09
P 0.57 2.19 -1.33
O -2.66 1.53 0.25
H 1.60 -4.07 0.23
H -0.47 0.17 -2.26
C 0.68 1.45 1.45
H -1.07 -0.34 2.09
C 1.57 -1.99 0.70
H -1.02 3.99 -1.70
H 0.11 1.38 2.37
C -0.81 3.03 -2.18
SMILES: CP(C)C(=C=O)COc1ccccc1